## Electron affinities of radicals (calculated, isolated molecules, 298.15 K, machine-learned potential, ±2 kJ/mol)

radical: anion; electron affinity (kJ/mol)
[O]P(=O)(O)OC1CC(C(=O)O)CO1: O=C(O)C1COC(OP(=O)([O-])O)C1; 434
[O]C(=O)C1COC(O[N+](=O)[O-])C1: O=C([O-])C1COC(O[N+](=O)[O-])C1; 385
O=C(O)[C]1COC(O[N+](=O)[O-])C1: O=C(O)[C-]1COC(O[N+](=O)[O-])C1; 216